One bond to hydrogen stretched or pressed, calculated positions (Å) and forces (eV/Å, ±0.009). Atoms in the order of the SMILES, hydrogens last

| molecule | bond | relaxed length (Å) | length (Å) | force on H, away from its neighbour (eV/Å) | energy above the relaxed shape (eV) |
| --- | --- | --- | --- | --- | --- |
| CCNC(=O)NOC(F)(F)F | N3–H17 | 1.003 | 0.882 | 8.452 | 0.449 |

## CCNC(=O)NOC(F)(F)F

Positions:
C1 -2.073 -1.311 1.103
C2 -0.795 -0.760 1.711
N3 0.038 -0.076 0.735
C4 0.845 -0.779 -0.075
O5 1.041 -1.974 -0.024
N6 1.477 -0.046 -1.116
O7 1.643 1.336 -0.815
C8 1.107 2.075 -1.829
F9 -0.198 1.869 -1.960
F10 1.309 3.339 -1.509
F11 1.679 1.825 -2.996
H12 -2.678 -0.512 0.677
H13 -1.832 -2.023 0.316
H14 -2.663 -1.821 1.862
H15 -1.012 -0.051 2.507
H16 -0.200 -1.567 2.132
H17 -0.071 0.786 0.584
H18 2.400 -0.429 -1.279

Forces:
C1 0.026 0.008 -0.011
C2 0.066 -0.060 -0.035
N3 1.002 -8.101 1.353
C4 0.053 -0.117 0.017
O5 0.001 0.005 -0.013
N6 0.003 -0.012 0.016
O7 -0.012 -0.036 0.033
C8 -0.016 0.016 -0.021
F9 -0.006 -0.008 0.000
F10 0.003 0.002 0.005
F11 -0.001 -0.004 0.020
H12 -0.007 0.004 0.000
H13 -0.007 -0.001 0.005
H14 -0.010 -0.008 0.006
H15 -0.001 0.020 0.003
H16 -0.022 0.014 0.007
H17 -1.054 8.272 -1.381
H18 -0.021 0.007 -0.003